## Geometry and vibrations (computed, gas phase, Å, at the energy minimum)

### CC(=O)N[C@@]1(N(C)c2cocn2)C[C@@H]2[C@@H](OCC[C@H]2F)[C@H]1N, C14H21FN4O3

Vibrational wavenumbers, cm⁻¹: 26, 39, 42, 67, 74, 86, 92, 129, 150, 155, 166, 179, 217, 232, 250, 266, 284, 285, 316, 328, 350, 393, 396, 429, 434, 479, 514, 520, 545, 568, 605, 607, 623, 627, 680, 698, 722, 727, 732, 758, 832, 856, 865, 881, 896, 909, 916, 934, 939, 971, 986, 1006, 1015, 1021, 1045, 1060, 1068, 1081, 1084, 1108, 1122, 1135, 1139, 1149, 1162, 1170, 1178, 1186, 1220, 1226, 1234, 1249, 1273, 1286, 1292, 1300, 1312, 1335, 1350, 1356, 1364, 1376, 1381, 1388, 1403, 1404, 1406, 1418, 1426, 1458, 1474, 1479, 1493, 1497, 1511, 1521, 1533, 1537, 1568, 1640, 1659, 1736, 3020, 3025, 3045, 3055, 3056, 3057, 3073, 3091, 3110, 3114, 3114, 3118, 3135, 3154, 3173, 3174, 3280, 3318, 3506, 3548, 3600
Zero-point energy: 947.3 kJ/mol
Entropy at 298.15 K (vibrations below 60 cm^-1 counted as 60): 614.1 J/(mol K)
Rotational constants (GHz): 0.438, 0.203, 0.184

43
CC(=O)N[C@@]1(N(C)c2cocn2)C[C@@H]2[C@@H](OCC[C@H]2F)[C@H]1N C14H21FN4O3
C 3.4616 -3.1375 -1.3611
H -1.5483 1.0575 -0.1977
C 0.5417 -0.3122 1.1762
O -1.6971 -0.8146 -2.5455
O -0.8892 1.2269 2.3118
H -3.7722 -2.1534 -1.2829
N 3.0680 -1.9786 -1.7663
C -1.4208 3.4071 1.4212
C 1.3278 0.1189 -2.4849
H 0.5546 -1.7005 2.6729
N 1.2391 -0.5274 -1.1741
H 1.3482 2.0179 -0.0527
F 0.8178 4.0985 1.1904
H 2.2126 -0.2656 -2.9787
C 0.3331 1.9543 0.3472
H 1.1547 1.4584 2.3245
H -2.8178 -3.1772 -2.3478
H 1.6066 -0.5270 1.1485
H 0.9195 -3.0747 0.4824
H -0.5398 1.3754 -1.5976
C -1.2056 2.5659 2.6657
H -1.0818 -1.9340 0.3485
O 2.6913 -3.7120 -0.4302
H 0.4462 -0.0793 -3.0928
C -0.1859 3.3624 0.5459
H 4.3295 -3.6829 -1.6860
C -2.7947 -2.6132 -1.4195
H -2.1076 2.5159 3.2709
H 1.4555 1.1936 -2.3647
N -0.1107 -1.2945 2.0316
H -1.6330 4.4423 1.6880
C 0.0549 -0.3324 -0.3363
H -0.3598 3.8511 -0.4135
H -0.3977 2.9852 3.2738
H -2.2737 3.0201 0.8623
C -0.5207 1.0729 -0.5577
N -0.9464 -1.3704 -0.4787
C 1.6683 -2.8059 -0.2341
C 1.9016 -1.7352 -1.0439
H -0.8283 -0.8370 2.5806
H -2.5989 -3.2850 -0.5868
C -1.7639 -1.5170 -1.5484
C 0.3611 1.1433 1.6397

### C=C/C=C(\SC)C(=O)C(=O)O, C7H8O3S

Vibrational wavenumbers, cm⁻¹: 30, 64, 73, 111, 132, 164, 174, 195, 253, 288, 351, 374, 401, 439, 542, 576, 671, 692, 708, 741, 756, 829, 867, 942, 964, 979, 981, 1002, 1033, 1160, 1211, 1276, 1317, 1337, 1355, 1412, 1451, 1473, 1499, 1594, 1655, 1692, 1834, 3058, 3150, 3151, 3168, 3192, 3205, 3249, 3624
Zero-point energy: 367.2 kJ/mol
Entropy at 298.15 K (vibrations below 60 cm^-1 counted as 60): 457.9 J/(mol K)
Rotational constants (GHz): 1.075, 0.784, 0.480

19
C=C/C=C(\SC)C(=O)C(=O)O C7H8O3S
H 4.3139 1.0484 0.5647
H -0.4308 -2.7857 -0.7608
H 0.6704 1.2409 1.2145
C 2.3340 0.5127 0.0483
O -3.2026 1.1112 1.4605
C -0.7463 -2.2630 -1.6598
C 0.9281 0.6457 0.3496
H -1.8093 -2.0495 -1.6323
H -0.5194 -2.8782 -2.5272
C -0.0889 0.0941 -0.3626
H -3.5594 0.8340 0.5981
H 2.6236 -0.1282 -0.7730
O -2.4230 0.0959 -0.7426
S 0.2118 -0.7489 -1.8813
C -1.4900 0.3354 0.0067
H 2.9757 1.8010 1.5953
O -1.1547 1.0870 2.3254
C 3.2603 1.1556 0.7751
C -1.8933 0.8915 1.4016

### CC(=O)O[C@@H](Cc1cccs1)c1cccs1, C12H12O2S2

Vibrational wavenumbers, cm⁻¹: 21, 39, 42, 48, 62, 65, 84, 130, 142, 224, 253, 283, 303, 324, 410, 479, 508, 544, 578, 592, 598, 616, 632, 652, 687, 708, 714, 744, 764, 767, 844, 845, 869, 872, 915, 916, 928, 955, 994, 1040, 1058, 1066, 1069, 1074, 1098, 1100, 1149, 1213, 1232, 1264, 1278, 1292, 1317, 1350, 1373, 1396, 1406, 1415, 1477, 1480, 1484, 1487, 1489, 1576, 1586, 1795, 3054, 3066, 3093, 3114, 3142, 3181, 3204, 3211, 3223, 3226, 3254, 3254
Zero-point energy: 560.7 kJ/mol
Entropy at 298.15 K (vibrations below 60 cm^-1 counted as 60): 538.7 J/(mol K)
Rotational constants (GHz): 0.543, 0.363, 0.250

28
CC(=O)O[C@@H](Cc1cccs1)c1cccs1 C12H12O2S2
C 0.7104 -0.0779 -0.2426
C -1.7271 -0.0605 -0.8232
C 0.0567 -0.7568 3.5694
C 0.5025 -0.1029 1.2311
S 0.4261 -1.5775 2.1137
H 4.5351 -0.9062 -1.0262
S -2.8288 -0.5500 0.4021
C -3.4576 1.4852 -1.0016
C -3.9217 0.7101 0.0229
H -0.4759 -1.7994 -0.7241
H 0.2330 1.9840 1.6749
C -0.4181 -0.7532 -1.0282
O 1.9486 -0.7652 -0.5247
H -0.1571 -0.7207 -2.0855
H -0.2232 1.2926 4.1812
C 3.8513 -1.1683 -1.8312
H 4.2949 -0.9242 -2.7895
C 2.5737 -0.4035 -1.6632
C -2.1972 1.0412 -1.4859
O 2.1499 0.4306 -2.4217
H -0.0763 -1.3124 4.4820
H -4.8453 0.8097 0.5671
H 3.6551 -2.2358 -1.7632
H 0.8026 0.9570 -0.5695
C -0.0078 0.5944 3.3878
H -1.6561 1.5094 -2.2955
C 0.2484 0.9681 2.0406
H -3.9961 2.3322 -1.3972